Calculated reaction thermochemistry (isolated molecules, 298.15 K, machine-learned potential, ±0.8 kcal/mol):

reaction: ΔH (kcal/mol); ΔG (kcal/mol)
- N#CCC(=O)c1cccc(Br)c1 + NO (hydroxylamine) → N#CCC(=NO)c1cccc(Br)c1 + O (water): -11.1; -9.4
- N#CCC(=O)c1cccc(Br)c1 + O[N+](=O)[O-] (nitric acid) → N#CCC(=O)c1cc(Br)cc([N+](=O)[O-])c1 + O (water): -27.1; -25.6
- N#CCC(=O)c1cccc(Br)c1 + O (water) → NC(=O)CC(=O)c1cccc(Br)c1: -21.3; -9.7
- N#CCC(=O)c1cccc(Br)c1 + O[N+](=O)[O-] (nitric acid) → N#CCC(=O)c1ccc([N+](=O)[O-])c(Br)c1 + O (water): -21.5; -20.1
- N#CCC(=O)c1cccc(Br)c1 + [H][H] (hydrogen) → N#CCC(O)c1cccc(Br)c1: -16.4; -7.7
- N#CCC(=O)c1cccc(Br)c1 + CN (methylamine) → CN=C(CC#N)c1cccc(Br)c1 + O (water): -1.4; -0.1
- N#CCC(=O)c1cccc(Br)c1 + O (water) → N#CCC(O)(O)c1cccc(Br)c1: -6.7; 5.0
- N#CCC(=O)c1cccc(Br)c1 + C (methane) → CCC#N + O=Cc1cccc(Br)c1: 4.3; 1.9
- O=[N+]([O-])CC=NCCl + ClCl (chlorine) → O=[N+]([O-])C(Cl)C=NCCl + Cl (hydrogen chloride): -23.1; -22.5
- O=[N+]([O-])CC=NCCl + ClCl (chlorine) → O=[N+]([O-])CC=NC(Cl)Cl + Cl (hydrogen chloride): -27.6; -26.7
- O=[N+]([O-])CC=NCCl + O (water) → O=[N+]([O-])CC=NCO + Cl (hydrogen chloride): 0.3; 1.1
- O=[N+]([O-])CC=NCCl + C (methane) → C=NCCl + CC[N+](=O)[O-]: 4.1; 2.2
- O=[N+]([O-])CC=NCCl + C (methane) → CC=NCCl + C[N+](=O)[O-] (nitromethane): -0.4; -3.0
- O=[N+]([O-])CC=NCCl + [H][H] (hydrogen) → O=[N+]([O-])CCNCCl: -29.8; -20.4
- O=[N+]([O-])CC=NCCl + 3 [H][H] (hydrogen) → NCC=NCCl + 2 O (water): -107.3; -104.1
- CCC1CCC(C#N)C1 + O (water) → CCC1CCC(C(N)=O)C1: -16.9; -6.2
- CCC1CCC(C#N)C1 + C (methane) → CC (ethane) + CC1CCC(C#N)C1: 2.5; 1.7
- CCC1CCC(C#N)C1 + ClCl (chlorine) → CCC1CCC(Cl)(C#N)C1 + Cl (hydrogen chloride): -27.4; -26.5
- CCC1CCC(C#N)C1 + ClCl (chlorine) → CC(Cl)C1CCC(C#N)C1 + Cl (hydrogen chloride): -32.5; -31.3
- CCC1CCC(C#N)C1 + C (methane) → C#N (hydrogen cyanide) + CCC1CCC(C)C1: 10.0; 9.5
- C[Si](C)(C)c1ncc(CCO)cn1 + ClCl (chlorine) → C[Si](C)(CCl)c1ncc(CCO)cn1 + Cl (hydrogen chloride): -25.8; -25.3
- C[Si](C)(C)c1ncc(CCO)cn1 + O[N+](=O)[O-] (nitric acid) → C[Si](C)(C)c1ncc(CCO)c([N+](=O)[O-])n1 + O (water): -27.7; -26.2
- C[Si](C)(C)c1ncc(CCO)cn1 + C (methane) → CCc1cnc([Si](C)(C)C)nc1 + CO (methanol): 6.0; 3.7
- C[Si](C)(C)c1ncc(CCO)cn1 → C[Si](C)(C)c1ncc(CC=O)cn1 + [H][H] (hydrogen): 18.8; 9.9
- C[Si](C)(C)c1ncc(CCO)cn1 + ClCl (chlorine) → C[Si](C)(C)c1ncc(CCO)c(Cl)n1 + Cl (hydrogen chloride): -32.1; -31.3
- C[Si](C)(C)c1ncc(CCO)cn1 → C=Cc1cnc([Si](C)(C)C)nc1 + O (water): 7.3; -4.0
- C[Si](C)(C)c1ncc(CCO)cn1 + ClCl (chlorine) → C[Si](C)(C)c1ncc(CC(O)Cl)cn1 + Cl (hydrogen chloride): -33.8; -33.0
- C[Si](C)(C)c1ncc(CCO)cn1 + C (methane) → CCO (ethanol) + Cc1cnc([Si](C)(C)C)nc1: 3.0; -0.1
- CS(=O)(=O)CS(=O)(=O)NCC(=O)O + C (methane) → CC(=O)O (acetic acid) + CNS(=O)(=O)CS(C)(=O)=O: 1.3; -2.4
- CS(=O)(=O)CS(=O)(=O)NCC(=O)O → CNS(=O)(=O)CS(C)(=O)=O + O=C=O (carbon dioxide): -7.8; -19.5
- CS(=O)(=O)CS(=O)(=O)NCC(=O)O + C (methane) → CCNS(=O)(=O)CS(C)(=O)=O + O=CO (formic acid): 6.7; 3.7
- CS(=O)(=O)CS(=O)(=O)NCC(=O)O + ClCl (chlorine) → O=C(O)CNS(=O)(=O)CS(=O)(=O)CCl + Cl (hydrogen chloride): -21.0; -20.5
- CS(=O)(=O)CS(=O)(=O)NCC(=O)O + ClCl (chlorine) → CS(=O)(=O)CS(=O)(=O)NC(Cl)C(=O)O + Cl (hydrogen chloride): -22.9; -22.8
- CS(=O)(=O)CS(=O)(=O)NCC(=O)O + CN (methylamine) → CNC(=O)CNS(=O)(=O)CS(C)(=O)=O + O (water): -6.5; -6.5
- CS(=O)(=O)CS(=O)(=O)NCC(=O)O + CO (methanol) → COC(=O)CNS(=O)(=O)CS(C)(=O)=O + O (water): -3.6; -2.5
- COc1ccc2cc(C#N)oc2c1 + O[N+](=O)[O-] (nitric acid) → COc1ccc2cc(C#N)oc2c1[N+](=O)[O-] + O (water): -18.6; -17.6
- COc1ccc2cc(C#N)oc2c1 + O[N+](=O)[O-] (nitric acid) → COc1cc([N+](=O)[O-])c2cc(C#N)oc2c1 + O (water): -28.4; -27.0
- COc1ccc2cc(C#N)oc2c1 + ClCl (chlorine) → COc1cc2oc(C#N)cc2cc1Cl + Cl (hydrogen chloride): -26.4; -25.9
- COc1ccc2cc(C#N)oc2c1 + C (methane) → C#N (hydrogen cyanide) + COc1ccc2cc(C)oc2c1: 3.6; 3.0
- COc1ccc2cc(C#N)oc2c1 + O (water) → COc1ccc2cc(C(N)=O)oc2c1: -22.1; -11.2
- COc1ccc2cc(C#N)oc2c1 + ClCl (chlorine) → COc1ccc2cc(C#N)oc2c1Cl + Cl (hydrogen chloride): -24.3; -23.8
- COc1ccc2cc(C#N)oc2c1 + ClCl (chlorine) → N#Cc1cc2ccc(OCCl)cc2o1 + Cl (hydrogen chloride): -29.4; -28.8